# Bonds broken and formed, computed (isolated molecules, 298.15 K, bond dissociation enthalpies in kcal/mol, machine-learned potential, ±0.7 kcal/mol)

CC(=O)Nc1cccc(C(=O)OCBr)c1 + S -> O=C(OCBr)c1cccc(S)c1 + CC(N)=O; broken C-N in CC(=O)Nc1cccc(C(=O)OCBr)c1 109.1, S-H in S 90.9; formed C-S in O=C(OCBr)c1cccc(S)c1 87.9, N-H in CC(N)=O 111.6; ΔH 200.0 - 199.5 = 0.5 kcal/mol

CC(=O)Nc1cccc(C(=O)OCC(N)=O)c1 + C -> COCC(N)=O + CC(=O)Nc1cccc(C=O)c1; broken O-C in CC(=O)Nc1cccc(C(=O)OCC(N)=O)c1 99.3, C-H in C 104.7; formed O-C in COCC(N)=O 83.6, C-H in CC(=O)Nc1cccc(C=O)c1 91.3; ΔH 204.0 - 174.9 = 29.1 kcal/mol

CC(=O)Nc1cccc(C(=O)OCCN)c1 + BrBr -> CC(=O)Nc1cccc(C(=O)OCBr)c1 + NCBr; broken C-C in CC(=O)Nc1cccc(C(=O)OCCN)c1 82.7, Br-Br in BrBr 46.0; formed C-Br in CC(=O)Nc1cccc(C(=O)OCBr)c1 66.5, C-Br in NCBr 68.1; ΔH 128.7 - 134.6 = -5.9 kcal/mol